Relaxed molecules, computed positions (Å). Atoms in no particular order

atom x y z
H1 0.469 -0.602 -4.667
O2 -0.656 -1.116 -1.211
H3 1.342 1.371 -0.912
C4 0.018 -0.900 -3.729
O5 0.702 -0.154 -2.717
C6 1.051 0.423 -0.463
H7 -1.337 1.478 1.338
H8 -0.174 -0.505 3.903
O9 -0.731 1.548 0.584
H10 -1.042 -0.662 -3.718
C11 -0.325 0.292 3.174
H12 0.144 -1.966 -3.562
C13 0.512 0.049 1.954
H14 1.959 -0.140 -0.248
H15 1.326 -0.657 2.011
C16 0.248 -0.368 -1.472
H17 -0.068 1.235 3.657
O18 -1.720 0.416 2.864
C19 0.273 0.657 0.786
H20 -1.991 -0.398 2.431

Bonds of each atom but hydrogen, with their lengths:
O2: C16 1.202
C4: H1 1.083, O5 1.431, H10 1.086, H12 1.086
O5: C4 1.431, C16 1.342
C6: H3 1.089, H14 1.090, C16 1.513, C19 1.490
O9: H7 0.970, C19 1.357
C11: H8 1.091, C13 1.499, H17 1.090, O18 1.434
C13: C11 1.499, H15 1.079, C19 1.338
C16: O2 1.202, O5 1.342, C6 1.513
O18: C11 1.434, H20 0.961
C19: C6 1.490, O9 1.357, C13 1.338

Double bonds: O2=C16, C13=C19

C19=C13 Z: O9 and C11 on the same side

SMILES: COC(=O)C/C(O)=C/CO

Atoms in the order of the SMILES: C4, O5, C16, O2, C6, C19, O9, C13, C11, O18

atom x y z
O1 -3.787 0.444 1.141
S2 -2.998 -0.191 0.130
C3 3.319 1.416 -0.898
H4 -2.092 -2.340 -0.166
H5 4.339 1.778 -0.835
C6 0.897 0.426 0.612
H7 2.637 2.204 -0.574
H8 2.076 -1.308 0.383
H9 3.097 1.141 -1.934
H10 -1.332 1.580 0.149
N11 -0.366 -0.249 0.497
O12 1.042 1.434 1.245
C13 -2.786 -1.889 0.534
O14 3.234 0.282 -0.054
H15 -2.431 -1.973 1.557
O16 -3.358 -0.076 -1.250
C17 1.992 -0.336 -0.104
H18 -3.778 -2.321 0.431
C19 -1.363 0.495 0.273
H20 1.655 -0.518 -1.134

Bonds of each atom but hydrogen, with their lengths:
O1: S2 1.431
S2: O1 1.431, C13 1.758, O16 1.431, C19 1.779
C3: H5 1.084, H7 1.091, H9 1.095, O14 1.416
C6: N11 1.437, O12 1.199, C17 1.514
N11: C6 1.437, C19 1.264
O12: C6 1.199
C13: S2 1.758, H4 1.084, H15 1.086, H18 1.087
O14: C3 1.416, C17 1.388
O16: S2 1.431
C17: C6 1.514, H8 1.090, O14 1.388, H20 1.099
C19: S2 1.779, H10 1.093, N11 1.264

Double bonds: O1=S2, S2=O16, C6=O12, N11=C19

N11=C19 E: C6 and S2 on opposite sides

SMILES: COCC(=O)/N=C/S(C)(=O)=O

Atoms in the order of the SMILES: C3, O14, C17, C6, O12, N11, C19, S2, C13, O1, O16

atom x y z
C1 0.892 -0.003 -1.017
C2 0.047 -1.101 -3.450
H3 -2.788 2.510 0.783
H4 -0.732 2.678 -0.457
H5 1.338 1.754 -2.160
C6 -0.028 -1.850 -2.280
H7 0.600 0.788 -4.306
C8 -1.253 -0.361 3.494
C9 0.963 0.739 -2.193
H10 1.937 -0.864 2.522
H11 -1.961 -0.594 4.280
H12 -2.249 0.878 -0.913
C13 0.545 0.195 -3.404
Si14 -1.704 1.744 0.150
H15 2.365 0.219 0.519
C16 0.391 -1.304 -1.073
C17 1.363 0.590 0.294
H18 0.315 -1.887 -0.164
H19 0.378 -1.436 4.387
C20 -0.877 0.705 1.486
C21 0.915 -0.511 2.515
H22 -0.285 -1.524 -4.388
N23 -1.713 0.392 2.494
C24 0.458 0.265 1.455
C25 0.051 -0.832 3.553
H26 -0.417 -2.858 -2.306
H27 1.447 1.671 0.179

Bonds of each atom but hydrogen, with their lengths:
C1: C9 1.392, C16 1.395, C17 1.514
C2: C6 1.391, C13 1.389, H22 1.081
C6: C2 1.391, C16 1.389, H26 1.081
C8: H11 1.083, N23 1.334, C25 1.388
C9: C1 1.392, H5 1.083, C13 1.392
C13: C2 1.389, H7 1.081, C9 1.392
Si14: H3 1.471, H4 1.478, H12 1.475, C20 1.884
C16: C1 1.395, C6 1.389, H18 1.083
C17: C1 1.514, H15 1.092, C24 1.508, H27 1.090
C20: Si14 1.884, N23 1.346, C24 1.406
C21: H10 1.081, C24 1.391, C25 1.388
N23: C8 1.334, C20 1.346
C24: C17 1.508, C20 1.406, C21 1.391
C25: C8 1.388, H19 1.080, C21 1.388

Aromatic bonds: C1:C9, C1:C16, C2:C6, C2:C13, C6:C16, C8:N23, C8:C25, C9:C13, C20:N23, C20:C24, C21:C24, C21:C25

SMILES: [SiH3]c1ncccc1Cc1ccccc1

Atoms in the order of the SMILES: Si14, C20, N23, C8, C25, C21, C24, C17, C1, C9, C13, C2, C6, C16

atom x y z
C1 2.408 0.937 -2.786
H2 0.292 0.507 0.810
H3 -0.242 -0.951 2.933
C4 -0.029 -0.110 -0.012
O5 -1.531 -1.738 -0.816
C6 -1.076 -0.962 0.159
H7 -2.834 -0.670 1.278
H8 1.690 1.180 -3.565
F9 3.425 1.883 -2.824
C10 -1.849 -1.115 1.434
C11 0.635 -0.010 -1.288
H12 -1.194 0.883 4.208
C13 -1.190 -0.517 2.635
C14 -1.700 0.491 3.339
C15 1.771 0.971 -1.417
H16 -2.011 -2.186 1.576
H17 -2.644 0.945 3.065
O18 0.297 -0.692 -2.267
H19 2.515 0.756 -0.648
H20 1.391 1.973 -1.206
H21 -0.968 -1.543 -1.607
H22 2.845 -0.035 -2.999

Bonds of each atom but hydrogen, with their lengths:
C1: H8 1.087, F9 1.389, C15 1.510, H22 1.087
C4: H2 1.077, C6 1.361, C11 1.442
O5: C6 1.327, H21 0.990
C6: C4 1.361, O5 1.327, C10 1.499
F9: C1 1.389
C10: C6 1.499, H7 1.092, C13 1.495, H16 1.092
C11: C4 1.442, C15 1.506, O18 1.240
C13: H3 1.084, C10 1.495, C14 1.331
C14: H12 1.079, C13 1.331, H17 1.083
C15: C1 1.510, C11 1.506, H19 1.091, H20 1.092
O18: C11 1.240

Double bonds: C4=C6, C11=O18, C13=C14

C6=C4 Z: O5 and C11 on the same side

SMILES: C=CC/C(O)=C/C(=O)CCF

Atoms in the order of the SMILES: C14, C13, C10, C6, O5, C4, C11, O18, C15, C1, F9

atom x y z
H1 3.754 4.286 0.928
H2 0.862 -0.812 0.904
H3 0.357 2.482 -0.941
C4 3.099 3.436 0.803
C5 1.182 2.415 -0.245
H6 0.109 -3.164 0.302
C7 3.323 2.268 1.520
Si8 -1.636 -1.590 -0.502
C9 -0.911 -2.914 0.596
C10 2.477 1.177 1.352
H11 -3.809 -0.399 -0.577
H12 -3.415 -0.877 1.073
C13 2.024 3.504 -0.081
H14 -0.895 -2.600 1.640
H15 -0.930 0.834 -0.933
H16 -4.028 -2.073 -0.071
H17 -0.655 -2.445 -2.613
C18 -1.657 -2.175 -2.278
H19 2.654 0.266 1.911
H20 -2.032 -1.396 -2.944
C21 1.393 1.232 0.472
C22 -3.384 -1.199 0.031
C23 -0.604 -0.047 -0.384
H24 -1.506 -3.827 0.532
H25 1.845 4.409 -0.643
H26 4.155 2.203 2.208
H27 -2.300 -3.049 -2.395
C28 0.525 0.053 0.339

Bonds of each atom but hydrogen, with their lengths:
C4: H1 1.080, C7 1.389, C13 1.393
C5: H3 1.081, C13 1.386, C21 1.399
C7: C4 1.389, C10 1.391, H26 1.082
Si8: C9 1.867, C18 1.870, C22 1.869, C23 1.860
C9: H6 1.091, Si8 1.867, H14 1.090, H24 1.092
C10: C7 1.391, H19 1.083, C21 1.397
C13: C4 1.393, C5 1.386, H25 1.080
C18: Si8 1.870, H17 1.090, H20 1.091, H27 1.091
C21: C5 1.399, C10 1.397, C28 1.470
C22: Si8 1.869, H11 1.091, H12 1.091, H16 1.090
C23: Si8 1.860, H15 1.088, C28 1.344
C28: H2 1.087, C21 1.470, C23 1.344

Double bond: C23=C28
Aromatic bonds: C4:C7, C4:C13, C5:C13, C5:C21, C7:C10, C10:C21

C23=C28 E: Si8 and C21 on opposite sides

SMILES: C[Si](C)(C)/C=C/c1ccccc1

Atoms in the order of the SMILES: C9, Si8, C22, C18, C23, C28, C21, C5, C13, C4, C7, C10

atom x y z
H1 0.428 3.215 -1.847
Cl2 2.678 3.405 -0.100
H3 -0.001 0.591 2.394
H4 -2.408 -3.737 1.215
H5 2.461 2.290 -2.478
H6 -0.919 -2.530 -1.311
H7 -1.917 -0.947 2.529
O8 1.697 1.706 -2.495
H9 -3.080 -3.081 -0.273
C10 -0.719 -1.849 -0.495
C11 -2.709 -2.815 0.715
C12 -0.199 -0.092 1.576
H13 2.238 1.032 1.340
C14 -1.557 -1.855 0.620
H15 -0.097 1.543 -1.600
C16 1.778 0.889 0.362
C17 1.299 2.242 -0.150
H18 -3.532 -2.385 1.284
H19 0.543 2.658 0.514
H20 0.992 -0.978 -1.455
C21 0.637 -0.089 0.461
C22 0.761 2.214 -1.569
C23 -1.280 -0.962 1.654
H24 2.543 0.513 -0.317
C25 0.361 -0.978 -0.576

Bonds of each atom but hydrogen, with their lengths:
Cl2: C17 1.805
O8: H5 0.962, C22 1.411
C10: H6 1.081, C14 1.395, C25 1.390
C11: H4 1.091, H9 1.088, C14 1.503, H18 1.089
C12: H3 1.084, C21 1.394, C23 1.390
C14: C10 1.395, C11 1.503, C23 1.394
C16: H13 1.090, C17 1.524, C21 1.506, H24 1.090
C17: Cl2 1.805, C16 1.524, H19 1.089, C22 1.518
C21: C12 1.394, C16 1.506, C25 1.394
C22: H1 1.091, O8 1.411, H15 1.090, C17 1.518
C23: H7 1.082, C12 1.390, C14 1.394
C25: C10 1.390, H20 1.082, C21 1.394

Aromatic bonds: C10:C14, C10:C25, C12:C21, C12:C23, C14:C23, C21:C25

C17 [C@@H]: H19, Cl2, C22 clockwise seen from C16

SMILES: Cc1ccc(C[C@@H](Cl)CO)cc1

Atoms in the order of the SMILES: C11, C14, C10, C25, C21, C16, C17, Cl2, C22, O8, C12, C23